Calculated positions (Å), molecules relaxed and distorted. Atoms in the order of the SMILES, hydrogens last

C#CCN(C)C(=O)CS(C)(=O)=O

Relaxed:
{"atoms": ["C", "C", "C", "N", "C", "C", "O", "C", "S", "C", "O", "O", "H", "H", "H", "H", "H", "H", "H", "H", "H", "H", "H"],
 "positions": [[-3.752, 0.099, 0.209], [-2.708, 0.313, -0.352], [-1.419, 0.552, -1.01], [-0.534, -0.601, -0.951], [-0.639, -1.556, -2.039], [0.274, -0.876, 0.099], [1.033, -1.835, 0.129], [0.232, 0.062, 1.293], [1.454, 1.358, 1.194], [2.987, 0.499, 1.088], [1.24, 2.061, -0.041], [1.411, 2.071, 2.435], [-4.677, -0.083, 0.697], [-0.923, 1.424, -0.589], [-1.585, 0.778, -2.062], [-0.344, -1.087, -2.977], [-1.668, -1.905, -2.123], [0.017, -2.391, -1.828], [0.458, -0.522, 2.181], [-0.712, 0.585, 1.436], [3.743, 1.277, 0.992], [2.978, -0.151, 0.219], [3.137, -0.071, 2.0]]}

7.354 eV higher:
{"atoms": ["C", "C", "C", "N", "C", "C", "O", "C", "S", "C", "O", "O", "H", "H", "H", "H", "H", "H", "H", "H", "H", "H", "H"],
 "positions": [[-3.771, 0.007, 0.239], [-2.601, 0.245, -0.263], [-1.37, 0.511, -1.061], [-0.313, -0.547, -0.817], [-0.661, -1.566, -2.018], [0.237, -0.852, 0.154], [1.17, -1.845, 0.196], [0.26, 0.089, 1.268], [1.33, 1.453, 1.224], [2.927, 0.41, 1.026], [1.329, 2.033, -0.116], [1.309, 2.183, 2.63], [-4.505, -0.172, 0.735], [-0.829, 1.391, -0.411], [-1.525, 0.699, -2.237], [-0.348, -0.923, -3.1], [-1.694, -1.884, -2.07], [-0.062, -2.279, -1.983], [0.443, -0.294, 2.22], [-0.759, 0.556, 1.457], [3.878, 1.272, 0.896], [2.938, -0.185, 0.233], [3.183, -0.086, 1.957]]}

C[S@@](=O)COCc1cccs1

4.274 eV higher:
{"atoms": ["C", "S", "O", "C", "O", "C", "C", "C", "C", "C", "S", "H", "H", "H", "H", "H", "H", "H", "H", "H", "H"],
 "positions": [[3.319, -0.218, -1.036], [1.851, -1.195, -1.186], [1.375, -1.883, 0.191], [0.747, 0.319, -1.35], [0.79, 1.172, -0.349], [0.23, 1.082, 1.003], [-1.069, 0.428, 0.735], [-1.62, -0.807, 1.057], [-3.157, -0.905, 0.743], [-3.694, 0.465, 0.613], [-2.51, 1.498, 0.373], [4.091, -0.962, -0.585], [3.538, 0.311, -1.925], [3.174, 0.433, 0.013], [-0.232, -0.188, -1.549], [0.919, 0.805, -2.174], [0.471, 1.952, 1.493], [0.864, 0.125, 1.398], [-1.041, -1.685, 1.302], [-3.646, -1.666, 0.978], [-4.731, 0.635, 0.385]]}

Relaxed:
{"atoms": ["C", "S", "O", "C", "O", "C", "C", "C", "C", "C", "S", "H", "H", "H", "H", "H", "H", "H", "H", "H", "H"],
 "positions": [[3.327, -0.198, -0.862], [1.835, -1.148, -1.148], [1.493, -1.81, 0.142], [0.717, 0.284, -1.351], [0.82, 1.278, -0.383], [0.255, 0.949, 0.901], [-1.168, 0.514, 0.827], [-1.647, -0.759, 0.984], [-3.054, -0.843, 0.808], [-3.613, 0.368, 0.511], [-2.438, 1.61, 0.448], [4.11, -0.915, -0.636], [3.575, 0.358, -1.765], [3.165, 0.478, -0.027], [-0.282, -0.156, -1.399], [0.971, 0.728, -2.313], [0.363, 1.868, 1.474], [0.835, 0.156, 1.37], [-0.995, -1.594, 1.197], [-3.623, -1.755, 0.894], [-4.649, 0.594, 0.328]]}